**Computed vibrations of C=CC/C=C/C=N\OC(F)(F)F, C7H8F3NO (isolated molecules, harmonic)**

Frequencies (harmonic, cm-1): 25, 38, 59, 91, 98, 142, 171, 198, 262, 359, 373, 433, 435, 491, 543, 572, 628, 633, 672, 755, 838, 892, 913, 934, 944, 950, 984, 1008, 1020, 1075, 1124, 1178, 1234, 1246, 1264, 1289, 1300, 1322, 1331, 1334, 1368, 1457, 1481, 1662, 1690, 1707, 3035, 3084, 3142, 3144, 3158, 3176, 3208, 3239
Zero-point energy: 3.949 eV
Entropy at 298.15 K (vibrations below 60 cm^-1 counted as 60): 465.5 J/(mol K)
Rotational constants (GHz): 2.858, 0.275, 0.268